## Bond strengths (computed, isolated molecules, 298.15 K, from a machine-learned potential, ±2 kJ/mol)

### COC(=O)CC(C)CC(C)C

bond: radicals formed, bond dissociation enthalpy (kJ/mol)
- C-O: [CH3] (methyl radical) + CC(C)CC(C)CC([O])=O, 365.1
- C-O: C[O] (methoxy radical) + CC(C)CC(C)C[C]=O, 419.4
- C-C: CO[C]=O + [CH2]C(C)CC(C)C, 394.6
- C-C: [CH2]C(=O)OC + C[CH]CC(C)C, 352.4
- C-C: COC(=O)C[CH]CC(C)C + [CH3] (methyl radical), 370.0
- C-C: C[CH]CC(=O)OC + [CH2]C(C)C, 367.6
- C-C: [CH2]C(C)CC(=O)OC + C[CH]C (isopropyl radical), 365.3
- C-C: C[CH]CC(C)CC(=O)OC + [CH3] (methyl radical), 367.4
- C-H: [CH2]OC(=O)CC(C)CC(C)C + [H] (hydrogen atom), 415.5
- C-H: COC(=O)[CH]C(C)CC(C)C + [H] (hydrogen atom), 394.1
- C-H: COC(=O)C[C](C)CC(C)C + [H] (hydrogen atom), 405.1
- C-H: [CH2]C(CC(=O)OC)CC(C)C + [H] (hydrogen atom), 425.4
- C-H: COC(=O)CC(C)[CH]C(C)C + [H] (hydrogen atom), 416.3
- C-H: COC(=O)CC(C)C[C](C)C + [H] (hydrogen atom), 404.2
- C-H: [CH2]C(C)CC(C)CC(=O)OC + [H] (hydrogen atom), 424.6

### CN(c1cccc2ncnnc12)C1CCCCS1

- C-N: [CH3] (methyl radical) + c1cc([N]C2CCCCS2)c2nncnc2c1, 292.6
- C-N: C[N]C1CCCCS1 + [c]1cccc2ncnnc12, 398.9
- C-N: C[N]c1cccc2ncnnc12 + [CH]1CCCCS1, 273.2
- C-H: [CH2]N(c1cccc2ncnnc12)C1CCCCS1 + [H] (hydrogen atom), 379.4
- C-H: CN(c1[c]ccc2ncnnc12)C1CCCCS1 + [H] (hydrogen atom), 471.2
- C-H: CN(c1c[c]cc2ncnnc12)C1CCCCS1 + [H] (hydrogen atom), 469.3
- C-H: CN(c1cc[c]c2ncnnc12)C1CCCCS1 + [H] (hydrogen atom), 484.7
- C-H: CN(c1cccc2n[c]nnc12)C1CCCCS1 + [H] (hydrogen atom), 459.9
- C-H: CN([C]1CCCCS1)c1cccc2ncnnc12 + [H] (hydrogen atom), 367.6
- C-H: CN(c1cccc2ncnnc12)C1[CH]CCCS1 + [H] (hydrogen atom), 414.7
- C-H: CN(c1cccc2ncnnc12)C1C[CH]CCS1 + [H] (hydrogen atom), 415.6
- C-H: CN(c1cccc2ncnnc12)C1CC[CH]CS1 + [H] (hydrogen atom), 412.2
- C-H: CN(c1cccc2ncnnc12)C1CCC[CH]S1 + [H] (hydrogen atom), 391.4